Conformers of N[C@H]1N[C@@H]1O (calculated, isolated molecules, atoms numbered as in the SMILES, hydrogens last, ±0.1 kcal/mol)

conformer: shape | relative energy (kcal/mol)
- 1: H6-N1-C2-N3 82°; N3-C4-O5-H11 87° | 0.00
- 2: H6-N1-C2-N3 -26°; N3-C4-O5-H11 85° | 0.97